Computed reaction enthalpies from bond strengths (isolated molecules, 298.15 K, bond dissociation enthalpies in kJ/mol, machine-learned potential, ±2 kJ/mol):

N#Cc1ccc(C(=O)C2CO2)cc1 + Cl (hydrogen chloride) → ClC1CO1 (chlorooxirane) + N#Cc1ccc(C=O)cc1: ΔH 40 kJ/mol
  broken: C-C in N#Cc1ccc(C(=O)C2CO2)cc1 364, Cl-H in Cl (hydrogen chloride) 431
  formed: C-Cl in ClC1CO1 (chlorooxirane) 373, C-H in N#Cc1ccc(C=O)cc1 382